Computed conformers (isolated molecules, atoms numbered as in the SMILES, hydrogens last, from a machine-learned potential, ±0.4 kJ/mol):

C#CO/N=C/O/N=C\c1nocc1OC(F)(F)F:

conformer,shape,relative energy (kJ/mol)
1,C2-O3-N4-C5 -179°; N4-C5-O6-N7 179°; C5-O6-N7-C8 -178°; N7-C8-C9-N10 -152°; C12-C13-O14-C15 -103°,0.00
2,C2-O3-N4-C5 -177°; N4-C5-O6-N7 -175°; C5-O6-N7-C8 176°; N7-C8-C9-N10 144°; C12-C13-O14-C15 -51°,1.26

C#CO/N=C\O/N=C/c1nocc1OC(F)(F)F:

conformer,shape,relative energy (kJ/mol)
1,C2-O3-N4-C5 179°; N4-C5-O6-N7 -179°; C5-O6-N7-C8 179°; N7-C8-C9-N10 -179°; C12-C13-O14-C15 -85°,0.00
2,C2-O3-N4-C5 179°; N4-C5-O6-N7 -180°; C5-O6-N7-C8 180°; N7-C8-C9-N10 -180°; C12-C13-O14-C15 -10°,2.24
3,C2-O3-N4-C5 -179°; N4-C5-O6-N7 179°; C5-O6-N7-C8 -180°; N7-C8-C9-N10 179°; C12-C13-O14-C15 28°,2.48

C#CO/N=C\O/N=C\c1nocc1OC(F)(F)F:

conformer,shape,relative energy (kJ/mol)
1,C2-O3-N4-C5 177°; N4-C5-O6-N7 -179°; C5-O6-N7-C8 179°; N7-C8-C9-N10 155°; C12-C13-O14-C15 102°,0.00
2,C2-O3-N4-C5 -178°; N4-C5-O6-N7 177°; C5-O6-N7-C8 -175°; N7-C8-C9-N10 -143°; C12-C13-O14-C15 18°,0.51

C#CO/N=C/c1cnnc(C(=O)Nc2ccc3ccccc3c2)c1:

conformer,shape,relative energy (kJ/mol)
1,C2-O3-N4-C5 180°; N4-C5-C6-C7 0°; N9-C10-C11-O12 180°; C10-C11-N13-C14 -180°; C11-N13-C14-C15 180°; hydrogen bond N13-H···N9 2.12 Å,0.00
2,C2-O3-N4-C5 -180°; N4-C5-C6-C7 -180°; N9-C10-C11-O12 -180°; C10-C11-N13-C14 -180°; C11-N13-C14-C15 180°; hydrogen bond N13-H···N9 2.12 Å,2.49
3,C2-O3-N4-C5 180°; N4-C5-C6-C7 0°; N9-C10-C11-O12 180°; C10-C11-N13-C14 -180°; C11-N13-C14-C15 0°; hydrogen bond N13-H···N9 2.11 Å,2.72